Tautomers (calculated, gas phase, 298.15 K, ±2 kJ/mol):

| tautomer A | tautomer B | ΔH (A to B) (kJ/mol) | ΔG (A to B) (kJ/mol) |
| --- | --- | --- | --- |
| CC(=O)Nc1ccc(S)nc1 | C=C(O)Nc1ccc(=S)[nH]c1 | 116.0 | 119.7 |
| CC(=O)Nc1ccc(S)nc1 | CC(O)=Nc1ccc(=S)[nH]c1 | 52.7 | 57.1 |
| CC(=O)Nc1ccc(S)nc1 | C=C(O)Nc1ccc(S)nc1 | 101.7 | 104.5 |
| CC(=O)Nc1ccc(S)nc1 | CC(O)=Nc1ccc(S)nc1 | 40.5 | 42.9 |
| CC(=O)Oc1ccc(Br)cn1 | C=C(O)Oc1ccc(Br)cn1 | 88.0 | 92.8 |
| CC(=O)Oc1ccc(C#N)nc1 | C=C(O)Oc1ccc(C#N)nc1 | 104.1 | 105.8 |
| CC(=O)Oc1ccc(C(C)(C)C)cn1 | C=C(O)Oc1ccc(C(C)(C)C)cn1 | 84.6 | 90.0 |
| CC(=O)Oc1ccc(C(C)=O)cn1 | C=C(O)Oc1ccc(C(C)=O)cn1 | 84.4 | 89.6 |
| CC(=O)Oc1ccc(C(C)=O)cn1 | C=C(O)Oc1ccc(C(=C)O)cn1 | 136.1 | 142.5 |
| CC(=O)Oc1ccc(C(C)=O)cn1 | C=C(O)c1ccc(OC(C)=O)nc1 | 50.9 | 52.2 |